Reaction enthalpies from bond strengths, calculated (isolated molecules, 298.15 K, bond dissociation enthalpies in kJ/mol, ±1.9 kJ/mol)

C=CC=CSC + chloromethane (CCl) -> C=C(C)C=CSC + hydrogen chloride (Cl); broken C-H in C=CC=CSC 411.4, C-Cl in chloromethane (CCl) 349.7; formed C-C in C=C(C)C=CSC 373.7, H-Cl in hydrogen chloride (Cl) 431.1; ΔH 761.1 - 804.8 = -43.7 kJ/mol